Conformers (calculated, isolated molecules, atoms numbered as in the SMILES, hydrogens last, ±0.1 kcal/mol)

**C#CC[C@@H]1O[C@H]1C#N**

| conformer | shape | ΔE (kcal/mol) |
| --- | --- | --- |
| 1 | C2-C3-C4-O5 161° | 0.00 |
| 2 | C2-C3-C4-O5 -83° | 0.69 |

**CCO[C@@H]1S[C@](N)(C(=O)Oc2cncnn2)OC[C@H]1C(C)(C)C**

| conformer | shape | ΔE (kcal/mol) |
| --- | --- | --- |
| 1 | C1-C2-O3-C4 -66°; C2-O3-C4-S5 -60°; S5-C6-N7-H30 -37°; S5-C6-C8-O9 98°; C6-C8-O10-C11 170° | 0.00 |
| 2 | C1-C2-O3-C4 -179°; C2-O3-C4-S5 -81°; S5-C6-N7-H30 -65°; S5-C6-C8-O9 -115°; C6-C8-O10-C11 -176° | 0.07 |
| 3 | C1-C2-O3-C4 -177°; C2-O3-C4-S5 -78°; S5-C6-N7-H30 -174°; S5-C6-C8-O9 -119°; C6-C8-O10-C11 -180°; O3 on C4 equatorial; N7 on C6 axial; C8 on C6 equatorial; C20 on C19 equatorial | 0.51 |
| 4 | C1-C2-O3-C4 -177°; C2-O3-C4-S5 -79°; S5-C6-N7-H30 -73°; S5-C6-C8-O9 91°; C6-C8-O10-C11 174° | 0.67 |
| 5 | C1-C2-O3-C4 176°; C2-O3-C4-S5 -157°; S5-C6-N7-H30 -52°; S5-C6-C8-O9 -117°; C6-C8-O10-C11 -168° | 1.84 |

**CO[C@@H]1CCCCc2ccccc21**

| conformer | shape | ΔE (kcal/mol) |
| --- | --- | --- |
| 1 | C1-O2-C3-C4 -168° | 0.00 |
| 2 | C1-O2-C3-C4 -158° | 0.77 |
| 3 | C1-O2-C3-C4 -82° | 1.60 |
| 4 | C1-O2-C3-C4 -175° | 3.48 |
| 5 | C1-O2-C3-C4 46° | 4.37 |

**O=C(CC1CCC1)O/N=C/[C@@H]1CO1**

| conformer | shape | ΔE (kcal/mol) |
| --- | --- | --- |
| 1 | O1-C2-C3-C4 -11°; C2-C3-C4-C5 -69°; O1-C2-O8-N9 0°; C2-O8-N9-C10 179°; N9-C10-C11-C12 -151° | 0.00 |
| 2 | O1-C2-C3-C4 90°; C2-C3-C4-C5 -68°; O1-C2-O8-N9 -5°; C2-O8-N9-C10 170°; N9-C10-C11-C12 -151° | 0.56 |
| 3 | O1-C2-C3-C4 -1°; C2-C3-C4-C5 -172°; O1-C2-O8-N9 2°; C2-O8-N9-C10 -175°; N9-C10-C11-C12 -150° | 0.79 |
| 4 | O1-C2-C3-C4 -1°; C2-C3-C4-C5 -75°; O1-C2-O8-N9 180°; C2-O8-N9-C10 177°; N9-C10-C11-C12 -154° | 0.93 |
| 5 | O1-C2-C3-C4 -6°; C2-C3-C4-C5 56°; O1-C2-O8-N9 -2°; C2-O8-N9-C10 176°; N9-C10-C11-C12 -151° | 1.13 |

**COB(O)c1nn(CCO)c(C(=O)OC(F)(F)F)c1C**

| conformer | shape | ΔE (kcal/mol) |
| --- | --- | --- |
| 1 | C1-O2-B3-O4 0°; O2-B3-O4-H24 180°; O2-B3-C5-N6 -179°; N6-N7-C8-C9 95°; N7-C8-C9-O10 -175° | 0.00 |
| 2 | C1-O2-B3-O4 0°; O2-B3-O4-H24 -180°; O2-B3-C5-N6 -179°; N6-N7-C8-C9 86°; N7-C8-C9-O10 62° | 1.07 |
| 3 | C1-O2-B3-O4 -176°; O2-B3-O4-H24 1°; O2-B3-C5-N6 22°; N6-N7-C8-C9 -12°; N7-C8-C9-O10 68°; hydrogen bond O10-H···N6 2.09 Å | 1.36 |
| 4 | C1-O2-B3-O4 165°; O2-B3-O4-H24 179°; O2-B3-C5-N6 139°; N6-N7-C8-C9 9°; N7-C8-C9-O10 -68°; hydrogen bond O10-H···N6 2.14 Å | 4.45 |
| 5 | C1-O2-B3-O4 176°; O2-B3-O4-H24 174°; O2-B3-C5-N6 -41°; N6-N7-C8-C9 94°; N7-C8-C9-O10 -175° | 7.07 |

**FC(F)[C@@H](Cl)CC1CC1**

| conformer | shape | ΔE (kcal/mol) |
| --- | --- | --- |
| 1 | F1-C2-C4-Cl5 -72°; C2-C4-C6-C7 171°; C4-C6-C7-C8 -151° | 0.00 |
| 2 | F1-C2-C4-Cl5 64°; C2-C4-C6-C7 -58°; C4-C6-C7-C8 89° | 0.17 |